Acidities, computed (gas phase, 298.15 K, from a machine-learned potential, ±2 kJ/mol)

CC(=O)OCNC(=O)OCC(C)(C)C:

ion formed: atom | deprotonation enthalpy (kJ/mol)
CC(=O)OC[N-]C(=O)OCC(C)(C)C: N | 1475.8
[CH2-]C(=O)OCNC(=O)OCC(C)(C)C: C | 1514.6

Sc1cscc1Cc1ccccc1:

[S-]c1cscc1Cc1ccccc1: S | 1406.7

NCN1CC(CO)CC1=O:

NCN1CC(CO)[CH-]C1=O: C | 1516.5
NCN1CC(C[O-])CC1=O: O | 1517.4
[NH-]CN1CC(CO)CC1=O: N | 1595.3

Nc1ccc(CC(=O)N=Cc2ccccc2)cc1:

Nc1ccc([CH-]C(=O)N=Cc2ccccc2)cc1: C | 1446.7
[NH-]c1ccc(CC(=O)N=Cc2ccccc2)cc1: N | 1492.6